**Computed enthalpies of homolysis (gas phase, 298.15 K, some bonds left out, ±2 kJ/mol)**

CC(=CC(=O)O)P(C)C:

{"bond": "C-P", "radicals_formed": "C[P]C(C)=CC(=O)O + [CH3]", "enthalpy_of_homolysis_kj_per_mol": 294.2}
{"bond": "C-P", "radicals_formed": "C[C]=CC(=O)O + C[P]C", "enthalpy_of_homolysis_kj_per_mol": 336.5}
{"bond": "C-H", "radicals_formed": "[CH2]C(=CC(=O)O)P(C)C + [H]", "enthalpy_of_homolysis_kj_per_mol": 366.8}
{"bond": "C-C", "radicals_formed": "[CH3] + CP(C)[C]=CC(=O)O", "enthalpy_of_homolysis_kj_per_mol": 392.2}
{"bond": "C-H", "radicals_formed": "[CH2]P(C)C(C)=CC(=O)O + [H]", "enthalpy_of_homolysis_kj_per_mol": 408.4}
{"bond": "C-C", "radicals_formed": "[CH]=C(C)P(C)C + O=[C]O", "enthalpy_of_homolysis_kj_per_mol": 428.3}
{"bond": "C-O", "radicals_formed": "CC(=C[C]=O)P(C)C + [OH]", "enthalpy_of_homolysis_kj_per_mol": 449.7}
{"bond": "C-H", "radicals_formed": "CC(=[C]C(=O)O)P(C)C + [H]", "enthalpy_of_homolysis_kj_per_mol": 460.6}

CC(=CC(=O)O)[N+](=O)[O-]:

{"bond": "C-N", "radicals_formed": "C[C]=CC(=O)O + O=[N+][O-]", "enthalpy_of_homolysis_kj_per_mol": 277.1}
{"bond": "C-H", "radicals_formed": "[CH2]C(=CC(=O)O)[N+](=O)[O-] + [H]", "enthalpy_of_homolysis_kj_per_mol": 362.8}
{"bond": "C-O", "radicals_formed": "CC(=C[C]=O)[N+](=O)[O-] + [OH]", "enthalpy_of_homolysis_kj_per_mol": 418.3}
{"bond": "C-C", "radicals_formed": "[CH]=C(C)[N+](=O)[O-] + O=[C]O", "enthalpy_of_homolysis_kj_per_mol": 432.9}
{"bond": "O-H", "radicals_formed": "CC(=CC([O])=O)[N+](=O)[O-] + [H]", "enthalpy_of_homolysis_kj_per_mol": 463.6}
{"bond": "C-C", "radicals_formed": "[CH3] + O=C(O)C=[C][N+](=O)[O-]", "enthalpy_of_homolysis_kj_per_mol": 465.2}
{"bond": "C-H", "radicals_formed": "CC(=[C]C(=O)O)[N+](=O)[O-] + [H]", "enthalpy_of_homolysis_kj_per_mol": 476.3}

CC(=CC(F)F)CCl:

{"bond": "C-Cl", "radicals_formed": "[CH2]C(C)=CC(F)F + [Cl]", "enthalpy_of_homolysis_kj_per_mol": 293.5}
{"bond": "C-H", "radicals_formed": "CC([CH]Cl)=CC(F)F + [H]", "enthalpy_of_homolysis_kj_per_mol": 356.9}
{"bond": "C-H", "radicals_formed": "[CH2]C(=CC(F)F)CCl + [H]", "enthalpy_of_homolysis_kj_per_mol": 372.9}
{"bond": "C-H", "radicals_formed": "CC(=C[C](F)F)CCl + [H]", "enthalpy_of_homolysis_kj_per_mol": 377.0}
{"bond": "C-C", "radicals_formed": "C[C]=CC(F)F + [CH2]Cl", "enthalpy_of_homolysis_kj_per_mol": 399.1}
{"bond": "C-C", "radicals_formed": "[CH3] + FC(F)C=[C]CCl", "enthalpy_of_homolysis_kj_per_mol": 415.7}
{"bond": "C-F", "radicals_formed": "CC(=C[CH]F)CCl + [F]", "enthalpy_of_homolysis_kj_per_mol": 435.9}
{"bond": "C-C", "radicals_formed": "[CH]=C(C)CCl + F[CH]F", "enthalpy_of_homolysis_kj_per_mol": 437.0}
{"bond": "C-H", "radicals_formed": "CC(=[C]C(F)F)CCl + [H]", "enthalpy_of_homolysis_kj_per_mol": 470.0}

CC(=CC(N)=O)C(F)F:

{"bond": "C-H", "radicals_formed": "[CH2]C(=CC(N)=O)C(F)F + [H]", "enthalpy_of_homolysis_kj_per_mol": 363.9}
{"bond": "C-H", "radicals_formed": "CC(=CC(N)=O)[C](F)F + [H]", "enthalpy_of_homolysis_kj_per_mol": 371.2}
{"bond": "C-N", "radicals_formed": "CC(=C[C]=O)C(F)F + [NH2]", "enthalpy_of_homolysis_kj_per_mol": 407.9}
{"bond": "C-C", "radicals_formed": "[CH]=C(C)C(F)F + N[C]=O", "enthalpy_of_homolysis_kj_per_mol": 411.8}
{"bond": "C-C", "radicals_formed": "C[C]=CC(N)=O + F[CH]F", "enthalpy_of_homolysis_kj_per_mol": 419.7}
{"bond": "C-F", "radicals_formed": "CC([CH]F)=CC(N)=O + [F]", "enthalpy_of_homolysis_kj_per_mol": 430.4}
{"bond": "C-C", "radicals_formed": "[CH3] + NC(=O)C=[C]C(F)F", "enthalpy_of_homolysis_kj_per_mol": 431.9}
{"bond": "C-H", "radicals_formed": "CC(=[C]C(N)=O)C(F)F + [H]", "enthalpy_of_homolysis_kj_per_mol": 456.6}
{"bond": "N-H", "radicals_formed": "CC(=CC([NH])=O)C(F)F + [H]", "enthalpy_of_homolysis_kj_per_mol": 467.3}